# Reaction energies (calculated, isolated molecules, 298.15 K, ±4 kJ/mol)

| reaction | type | heat of reaction (kJ/mol) | Gibbs energy of reaction (kJ/mol) |
| --- | --- | --- | --- |
| C=CC(OC=CCO)c1ccc(Cl)cc1 + Br -> OCC=COC(CCBr)c1ccc(Cl)cc1 | addition of hydrogen bromide to the C=C bond | -77.5 | -31.5 |
| C=CC(OC=CCO)c1ccc(Cl)cc1 + C -> C=CC(OC=CC)c1ccc(Cl)cc1 + CO | exchange of groups with methane | 24.9 | 16.6 |